One bond to hydrogen stretched or pressed: computed positions (Å) and forces (meV/Å, ±9); atoms in the order of the SMILES, hydrogens last

molecule	bond	relaxed length (Å)	length (Å)	force on H, away from its neighbour (meV/Å)	energy above the relaxed shape (meV)
O=C1OC[C@@H](B(O)O)[C@H]1CCl	C9–H17	1.091	1.309	-3841	514
CS(=O)(=O)[C@@H]1CC[C@@H](CF)C1	C11–H23	1.090	1.002	3672	146
O=C1[C@@H](O)CC[C@@H]1[C@@H]1CO1	C5–H14	1.091	1.310	-3876	519
C=C[C@@H](OC(C)=O)B(O)O	C2–H13	1.083	1.299	-4133	545

**O=C1OC[C@@H](B(O)O)[C@H]1CCl**

O1: at (0.646, 1.597, -2.745); force (-38, 19, -30)
C2: at (0.459, 1.358, -1.587); force (212, -67, -60)
O3: at (0.033, 2.272, -0.702); force (-7, -20, 8)
C4: at (-0.255, 1.663, 0.571); force (35, 19, -15)
C5: at (0.495, 0.326, 0.589); force (95, -59, -48)
B6: at (-0.160, -0.765, 1.527); force (12, -49, 3)
O7: at (-1.122, -0.372, 2.398); force (-11, 2, 5)
O8: at (0.244, -2.072, 1.559); force (12, 7, -13)
C9: at (0.664, 0.006, -0.906); force (3061, -953, -645)
C10: at (-0.264, -1.023, -1.529); force (261, -56, -55)
Cl11: at (-1.974, -0.693, -1.134); force (10, 41, 30)
H12: at (-1.330, 1.533, 0.648); force (-23, -8, -2)
H13: at (0.084, 2.350, 1.340); force (-3, -12, 1)
H14: at (1.498, 0.518, 0.982); force (-3, 12, 17)
H15: at (-1.434, -1.095, 2.948); force (9, 11, -8)
H16: at (0.968, -2.275, 0.967); force (-12, 11, 6)
H17: at (1.883, -0.374, -1.195); force (-3592, 1107, 793)
H18: at (-0.174, -0.991, -2.611); force (-3, 2, 13)
H19: at (-0.057, -2.026, -1.172); force (-13, -7, -1)

**CS(=O)(=O)[C@@H]1CC[C@@H](CF)C1**

C1: at (-2.498, -0.529, 2.109); force (-6, 6, -25)
S2: at (-0.791, -0.847, 1.774); force (9, 6, 28)
O3: at (-0.073, -0.722, 3.010); force (-20, -2, -23)
O4: at (-0.706, -2.072, 1.027); force (5, -4, 0)
C5: at (-0.298, 0.493, 0.708); force (-41, -56, 3)
C6: at (-1.072, 0.496, -0.630); force (-11, -29, -3)
C7: at (0.011, 0.557, -1.711); force (-6, 7, 0)
C8: at (1.179, -0.205, -1.090); force (-13, -115, -29)
C9: at (2.494, -0.031, -1.807); force (-39, -29, -20)
F10: at (2.844, 1.315, -1.855); force (4, 30, 14)
C11: at (1.191, 0.304, 0.351); force (-1555, -3096, -101)
H12: at (-2.819, -1.332, 2.767); force (-9, -8, 1)
H13: at (-2.589, 0.429, 2.613); force (6, 6, 1)
H14: at (-3.065, -0.550, 1.182); force (13, 1, 17)
H15: at (-0.460, 1.394, 1.298); force (10, 16, 3)
H16: at (-1.629, -0.436, -0.734); force (6, 7, 6)
H17: at (-1.780, 1.320, -0.687); force (4, 0, 3)
H18: at (0.313, 1.589, -1.891); force (7, 16, -4)
H19: at (-0.322, 0.132, -2.656); force (-2, 2, -3)
H20: at (0.948, -1.274, -1.085); force (3, 17, -12)
H21: at (3.299, -0.556, -1.292); force (12, -6, 6)
H22: at (2.434, -0.387, -2.836); force (3, 11, 16)
H23: at (1.647, 1.196, 0.387); force (1661, 3272, 135)
H24: at (1.705, -0.363, 1.042); force (-38, -54, -12)

**O=C1[C@@H](O)CC[C@@H]1[C@@H]1CO1**

O1: at (-1.630, -1.404, 1.261); force (3, 4, -3)
C2: at (-0.711, -0.701, 0.918); force (7, -16, -10)
C3: at (0.045, 0.221, 1.853); force (137, -243, 91)
O4: at (-0.021, -0.195, 3.186); force (-18, 50, -13)
C5: at (1.437, 0.229, 1.240); force (1450, -2806, 739)
C6: at (1.135, 0.289, -0.265); force (107, -172, 49)
C7: at (-0.059, -0.654, -0.459); force (-26, -20, -10)
C8: at (-1.062, -0.276, -1.516); force (21, -16, 17)
C9: at (-0.708, 0.535, -2.676); force (3, 20, -16)
O10: at (-1.424, 1.104, -1.573); force (-1, 18, -1)
H11: at (-0.399, 1.220, 1.724); force (50, 25, -11)
H12: at (-0.821, -0.728, 3.267); force (-21, -10, -1)
H13: at (2.050, 1.056, 1.590); force (100, -186, 32)
H14: at (2.037, -0.893, 1.552); force (-1796, 3314, -902)
H15: at (1.992, 0.008, -0.872); force (-10, 15, -4)
H16: at (0.839, 1.304, -0.537); force (-2, 24, 34)
H17: at (0.278, -1.674, -0.666); force (12, 17, 1)
H18: at (-1.906, -0.951, -1.599); force (-16, -8, 6)
H19: at (-1.280, 0.439, -3.589); force (-7, 2, 0)
H20: at (0.308, 0.891, -2.786); force (6, -11, -1)

**C=C[C@@H](OC(C)=O)B(O)O**

C1: at (1.159, 2.357, -1.328); force (219, -204, -17)
C2: at (0.909, 1.127, -0.878); force (2569, -2535, -307)
C3: at (-0.360, 0.748, -0.183); force (148, -230, 10)
O4: at (-0.861, -0.515, -0.696); force (-24, 7, 22)
C5: at (-0.254, -1.589, -0.175); force (5, 34, 4)
C6: at (-0.853, -2.864, -0.677); force (-8, -16, -27)
O7: at (0.653, -1.506, 0.619); force (-12, -30, 36)
B8: at (-0.230, 0.714, 1.411); force (18, -3, 18)
O9: at (0.759, 1.373, 2.071); force (-43, -8, 17)
O10: at (-1.252, 0.154, 2.111); force (6, 5, -10)
H11: at (0.416, 3.141, -1.264); force (-46, -18, 11)
H12: at (2.111, 2.610, -1.772); force (-12, 17, 4)
H13: at (1.816, 0.201, -0.963); force (-2879, 2951, 291)
H14: at (-1.142, 1.461, -0.449); force (21, 31, -40)
H15: at (-0.196, -3.693, -0.436); force (-4, 5, 4)
H16: at (-1.814, -3.008, -0.187); force (5, -2, 0)
H17: at (-1.027, -2.808, -1.748); force (2, 2, 5)
H18: at (1.417, 1.737, 1.476); force (36, -4, -24)
H19: at (-1.100, 0.202, 3.057); force (2, 0, 3)